A distorted molecule, calculated positions (Å), displacements from the relaxed shape (Å), forces (eV/Å, ±0.009) and work on the way back, half of force times distance (eV). Atoms in the order of the SMILES, hydrogens last

## CCC(=O)CC=[N+]=[N-]

Positions:
C1 0.900 -0.082 2.208
C2 0.855 -0.046 0.682
C3 -0.315 -0.874 0.149
O4 -0.953 -1.586 0.822
C5 -0.570 -0.723 -1.367
C6 -1.305 0.536 -1.605
N7 -0.696 1.622 -1.991
N8 -0.109 2.497 -2.311
H9 0.025 0.329 2.613
H10 1.742 0.505 2.587
H11 1.033 -1.102 2.570
H12 1.821 -0.405 0.236
H13 0.765 0.992 0.316
H14 0.404 -0.682 -1.931
H15 -1.158 -1.577 -1.658
H16 -2.382 0.619 -1.369

Displacements:
C1 -0.021 -0.009 -0.002
C2 0.008 -0.003 -0.014
C3 -0.037 0.009 0.012
O4 -0.007 0.035 -0.002
C5 -0.009 0.006 -0.016
C6 0.025 0.000 -0.002
N7 0.004 0.015 -0.015
N8 0.011 -0.030 0.010
H9 0.021 0.012 -0.034
H10 -0.014 -0.023 0.022
H11 -0.014 -0.010 0.000
H12 0.049 0.012 -0.010
H13 0.034 0.015 -0.003
H14 0.028 0.020 -0.021
H15 -0.015 0.011 0.020
H16 -0.008 -0.039 0.006

Forces:
C1 1.638 -0.371 -0.601
C2 0.455 0.176 0.078
C3 2.743 2.037 -2.500
O4 -1.999 -1.963 1.921
C5 1.359 0.069 0.219
C6 -1.618 0.599 0.002
N7 -2.408 -4.163 1.587
N8 2.402 3.835 -1.439
H9 -1.267 0.394 0.578
H10 -0.077 -0.055 -0.140
H11 -0.184 0.102 -0.045
H12 -0.900 0.031 0.291
H13 -0.100 -0.325 0.097
H14 -0.876 -0.282 0.586
H15 -0.142 -0.264 -0.358
H16 0.972 0.181 -0.277

Work:
C1 0.015
C2 -0.001
C3 0.057
O4 0.029
C5 0.008
C6 0.020
N7 0.048
N8 0.052
H9 0.021
H10 0.000
H11 -0.001
H12 0.023
H13 0.004
H14 0.021
H15 0.004
H16 0.008

Sum of the work: 0.309 eV. Energy above the relaxed shape: 0.302 eV